Calculated electron affinities of radicals (isolated molecules, 298.15 K, ±0.03 eV)

radical: anion, electron affinity (eV)
[NH]CC(O)C(=O)OCCc1ccccc1: [NH-]CC(O)C(=O)OCCc1ccccc1, 1.360
NC[C](O)C(=O)OCCc1ccccc1: NC[C-](O)C(=O)OCCc1ccccc1, 1.447
NCC([O])C(=O)OCCc1ccccc1: NCC([O-])C(=O)OCCc1ccccc1, 2.459
O=CC1=C(CCO)N=N[N]1: O=Cc1[n-]nnc1CCO, 4.302
COC([O])C[Si](C)(C)C: COC([O-])C[Si](C)(C)C, 2.536